A distorted molecule, calculated positions (Å) and forces (eV/Å, ±0.009). Atoms in the order of the SMILES, hydrogens last

O=C(CO)Cc1ccncc1

Energy above the relaxed shape: 1.210 eV

atom x y z Fx Fy Fz
O1 -2.462 0.285 0.769 -0.900 1.355 1.547
C2 -1.746 -0.158 -0.063 -0.336 -2.932 -1.531
C3 -1.788 -1.676 -0.332 -1.568 0.481 2.653
O4 -2.700 -2.267 0.608 1.267 -2.126 -1.495
C5 -0.845 0.602 -0.931 -1.545 0.875 -1.067
C6 0.436 0.649 -0.296 4.143 1.887 1.784
C7 0.697 1.328 0.894 -1.502 -0.355 0.482
C8 1.999 1.344 1.472 -3.291 1.362 0.835
N9 3.009 0.817 0.922 2.687 -2.359 -1.692
C10 2.823 0.110 -0.252 -0.246 2.320 2.107
C11 1.624 0.157 -0.861 -2.627 -3.088 -4.180
H12 -0.794 -2.088 -0.209 0.185 -0.225 -0.211
H13 -2.270 -1.929 -1.246 0.385 0.216 -1.337
H14 -3.050 -1.684 1.238 -0.237 1.783 0.957
H15 -0.766 0.115 -1.895 -0.049 -0.091 -0.262
H16 -1.342 1.571 -1.050 0.515 0.068 -0.100
H17 -0.200 1.725 1.398 0.820 0.109 0.128
H18 2.123 1.821 2.444 0.071 0.074 -0.242
H19 3.676 -0.345 -0.638 1.093 -0.670 -0.699
H20 1.396 -0.431 -1.894 1.138 1.318 2.325